Reaction energies (computed, gas phase, 298.15 K, ±2 kJ/mol):

| reaction | type | reaction enthalpy (kJ/mol) | ΔG (kJ/mol) |
| --- | --- | --- | --- |
| O=CNC(=O)O + OO ⇌ O=C(O)NC(=O)O + O | oxidation of the C(=O)-H group with hydrogen peroxide | -351.1 | -345.8 |